# Electron affinities of radicals (computed, gas phase, 298.15 K, from a machine-learned potential, ±0.4 kcal/mol)

radical: anion, electron affinity (kcal/mol)
COOCC([NH])=O: COOCC([NH-])=O, 68.9
COOCC[NH]: COOCC[NH-], 21.3
COOCC[O]: COOCC[O-], 46.6
COOC[NH]: COOC[NH-], 33.4
COOC[N]C(C)=O: COOC[N-]C(C)=O, 68.6
[CH2]C(=O)NCOOC: [CH2-]C(=O)NCOOC, 42.9
[CH2]S(=O)(=O)COOC: [CH2-]S(=O)(=O)COOC, 56.5